Relaxed molecules, calculated positions (Å). Atoms in the order of the SMILES, hydrogens last

atom	x (Å)	y (Å)	z (Å)
C1	-0.446	-0.879	2.443
C2	-0.015	-1.980	1.825
O3	0.247	-2.156	0.507
C4	0.046	-1.029	-0.347
C5	1.179	-0.058	-0.224
C6	1.025	1.241	0.029
O7	-0.200	1.803	0.200
C8	-0.159	3.139	0.676
C9	-0.039	-1.582	-1.739
C10	-0.816	-0.878	-2.753
O11	-1.313	-2.074	-2.144
H12	-0.620	-0.937	3.506
H13	-0.629	0.058	1.943
H14	0.167	-2.900	2.362
H15	-0.905	-0.550	-0.108
H16	2.183	-0.434	-0.360
H17	1.870	1.916	0.109
H18	0.366	3.784	-0.029
H19	0.329	3.189	1.650
H20	-1.188	3.469	0.769
H21	0.800	-2.197	-2.046
H22	-0.543	-0.974	-3.795
H23	-1.340	0.028	-2.474

Bonds of each atom but hydrogen, with their lengths:
C1: C2 1.334, H12 1.079, H13 1.078
C2: C1 1.334, O3 1.355, H14 1.081
O3: C2 1.355, C4 1.428
C4: O3 1.428, C5 1.497, C9 1.500, H15 1.091
C5: C4 1.497, C6 1.332, H16 1.081
C6: C5 1.332, O7 1.359, H17 1.084
O7: C6 1.359, C8 1.419
C8: O7 1.419, H18 1.090, H19 1.091, H20 1.085
C9: C4 1.500, C10 1.459, O11 1.424, H21 1.085
C10: C9 1.459, O11 1.431, H22 1.081, H23 1.083
O11: C9 1.424, C10 1.431

Double bonds: C1=C2, C5=C6

SMILES: C=CO[C@@H](/C=C\OC)[C@@H]1CO1


atom	x (Å)	y (Å)	z (Å)
N1	0.684	-1.184	3.263
C2	0.324	-0.793	2.236
C3	-0.068	-0.310	0.949
C4	0.776	-0.041	-0.158
C5	-0.114	0.382	-1.089
O6	0.059	0.783	-2.340
O7	-1.362	0.375	-0.611
N8	-1.340	-0.075	0.712
H9	1.839	-0.144	-0.240
H10	-0.796	1.008	-2.722

Bonds of each atom but hydrogen, with their lengths:
N1: C2 1.156
C2: N1 1.156, C3 1.429
C3: C2 1.429, C4 1.418, N8 1.315
C4: C3 1.418, C5 1.356, H9 1.071
C5: C4 1.356, O6 1.325, O7 1.336
O6: C5 1.325, H10 0.963
O7: C5 1.336, N8 1.398
N8: C3 1.315, O7 1.398

Triple bond: N1#C2
Aromatic bonds: C3:C4, C3:N8, C4:C5, C5:O7, O7:N8

SMILES: N#Cc1cc(O)on1